A distorted molecule: calculated positions (Å) and forces (meV/Å, ±9); atoms in the order of the SMILES, hydrogens last

CC(=O)N[C@H](O)/C=C\S

Energy above the relaxed shape: 5908 meV

atom  x (Å)   y (Å)   z (Å)   Fx (meV/Å)  Fy (meV/Å)  Fz (meV/Å)
C1    -0.651  1.614   -2.095  -1717       8321        -3240
C2    -1.067  1.087   -0.963  4181        -6506       8129
O3    -2.111  0.938   -0.479  -5977       546         490
N4    -0.057  0.445   -0.068  8491        2156        -7981
C5    -0.108  -0.421  0.986   -12361      5629        -1290
O6    -0.702  0.559   1.923   -318        -353        3193
C7    0.952   -0.947  1.497   9947        -2617       5651
C8    1.677   -1.941  0.932   275         374         689
S9    1.382   -2.817  -0.552  -544        651         216
H10   -0.723  2.869   -1.844  -380        -2885       -645
H11   0.208   1.733   -2.534  5725        -928        -1042
H12   -1.248  1.535   -2.937  -2134       -450        -1109
H13   1.160   0.491   -0.401  -4788       174         749
H14   -0.941  -1.097  0.787   -19         -802        15
H15   -1.576  0.934   1.684   929         -1032       -570
H16   1.424   -0.377  2.518   -1425       -1780       -3017
H17   2.601   -2.235  1.397   97          -137        177
H18   0.400   -1.956  -0.880  18          -360        -416